Bonds broken and formed, computed (gas phase, 298.15 K, bond dissociation enthalpies in kcal/mol, machine-learned potential, ±0.5 kcal/mol):

C=CC1(P(C)C)CC1 + S → C=CS + CP(C)C1CC1; broken C-C in C=CC1(P(C)C)CC1 102.7, S-H in S 90.9; formed C-S in C=CS 86.2, C-H in CP(C)C1CC1 101.2; ΔH 193.6 - 187.4 = 6.2 kcal/mol

O=C(CCl)OCF + CCl → CC(Cl)C(=O)OCF + Cl; broken C-H in O=C(CCl)OCF 91.3, C-Cl in CCl 83.6; formed C-C in CC(Cl)C(=O)OCF 82.9, H-Cl in Cl 103.0; ΔH 174.9 - 185.9 = -11.0 kcal/mol